Acidities (computed, gas phase, 298.15 K, from a machine-learned potential, ±1.9 kJ/mol)

**CCC(Cl)NC(C)=O**

ion formed: atom; deprotonation enthalpy (kJ/mol)
CCC(Cl)[N-]C(C)=O: N; 1454

**CCC(Cl)S(C)(=O)=O**

[CH2-]S(=O)(=O)C(Cl)CC: C; 1505
CC[C-](Cl)S(C)(=O)=O: C; 1505

**CCC(S)Cl**

CCC([S-])Cl: S; 1423